Effects of one substituent, computed (isolated molecules, 298.15 K, from a machine-learned potential, ±0.5 kcal/mol)

Bond dissociation enthalpy

| substituent | molecule | product | bond dissociation enthalpy (kcal/mol) |
| --- | --- | --- | --- |
| methoxy | COc1ccc(C(C)(C)C)o1 | COc1c[c]c(C(C)(C)C)o1 + [H] | 119.2 |
| methylthio | CSc1ccc(C(C)(C)C)o1 | CSc1c[c]c(C(C)(C)C)o1 + [H] | 119.3 |
| ethyl | CCc1ccc(C(C)(C)C)o1 | CCc1c[c]c(C(C)(C)C)o1 + [H] | 119.4 |
| cyclopropyl | CC(C)(C)c1ccc(C2CC2)o1 | CC(C)(C)c1[c]cc(C2CC2)o1 + [H] | 119.4 |
| methyl | Cc1ccc(C(C)(C)C)o1 | Cc1c[c]c(C(C)(C)C)o1 + [H] | 119.4 |
| 4-aminophenyl | CC(C)(C)c1ccc(-c2ccc(N)cc2)o1 | CC(C)(C)c1[c]cc(-c2ccc(N)cc2)o1 + [H] | 119.5 |
| hydroxymethyl | CC(C)(C)c1ccc(CO)o1 | CC(C)(C)c1[c]cc(CO)o1 + [H] | 119.5 |
| bromo | CC(C)(C)c1ccc(Br)o1 | CC(C)(C)c1[c]cc(Br)o1 + [H] | 119.6 |
| phenyl | CC(C)(C)c1ccc(-c2ccccc2)o1 | CC(C)(C)c1[c]cc(-c2ccccc2)o1 + [H] | 119.6 |
| H | CC(C)(C)c1ccco1 (2-tert-butylfuran) | CC(C)(C)c1[c]cco1 + [H] | 119.6 |
| carboxy | CC(C)(C)c1ccc(C(=O)O)o1 | CC(C)(C)c1[c]cc(C(=O)O)o1 + [H] | 119.9 |
| methylsulfonyl | CC(C)(C)c1ccc(S(C)(=O)=O)o1 | CC(C)(C)c1[c]cc(S(C)(=O)=O)o1 + [H] | 120.0 |

| substituent | molecule | product | bond dissociation enthalpy (kcal/mol) |
| --- | --- | --- | --- |
| phenyl | CC(=O)NCC#CCc1ccccc1 | CC(=O)NCC#C[CH]c1ccccc1 + [H] | 79.2 |
| amino | CC(=O)NCC#CCN | CC(=O)NCC#C[CH]N + [H] | 81.3 |
| formyl | CC(=O)NCC#CCC=O | CC(=O)NCC#C[CH]C=O + [H] | 83.3 |
| acetyl | CC(=O)CC#CCNC(C)=O | CC(=O)[CH]C#CCNC(C)=O + [H] | 84.0 |
| carbamoyl | CC(=O)NCC#CCC(N)=O | CC(=O)NCC#C[CH]C(N)=O + [H] | 86.7 |
| chloro | CC(=O)NCC#CCCl | CC(=O)NCC#C[CH]Cl + [H] | 87.2 |
| acetoxy | CC(=O)NCC#CCOC(C)=O | CC(=O)NCC#C[CH]OC(C)=O + [H] | 87.9 |
| methyl | CCC#CCNC(C)=O | C[CH]C#CCNC(C)=O + [H] | 88.7 |
| ethyl | CCCC#CCNC(C)=O | CC[CH]C#CCNC(C)=O + [H] | 89.0 |
| hydroxymethyl | CC(=O)NCC#CCCO | CC(=O)NCC#C[CH]CO + [H] | 90.5 |
| H | CC#CCNC(C)=O | [CH2]C#CCNC(C)=O + [H] | 91.4 |
| trifluoromethyl | CC(=O)NCC#CCC(F)(F)F | CC(=O)NCC#C[CH]C(F)(F)F + [H] | 91.6 |

Deprotonation enthalpy

| substituent | molecule | product | deprotonation enthalpy (kcal/mol) |
| --- | --- | --- | --- |
| cyano | CCCNCC#N | CCC[N-]CC#N | 374.0 |
| carbamoyl | CCCNCC(N)=O | CCC[N-]CC(N)=O | 375.2 |
| acetyl | CCCNCC(C)=O | CCC[N-]CC(C)=O | 378.8 |
| hydroxy | CCCNCO | CCC[N-]CO | 379.8 |
| aminomethyl | CCCNCCN | CCC[N-]CCN | 383.4 |
| benzyl | CCCNCCc1ccccc1 | CCC[N-]CCc1ccccc1 | 383.6 |
| methoxycarbonyl | CCCNCC(=O)OC | CCC[N-]CC(=O)OC | 383.8 |
| dimethylamino | CCCNCN(C)C | CCC[N-]CN(C)C | 384.1 |
| amino | CCCNCN | CCC[N-]CN | 385.3 |
| cyclopropyl | CCCNCC1CC1 | CCC[N-]CC1CC1 | 386.7 |
| ethyl | CCCNCCC | CCC[N-]CCC | 387.5 |
| H | CCCNC | CCC[N-]C | 391.2 |